Computed reaction thermochemistry (gas phase, 298.15 K, from a machine-learned potential, ±0.03 eV):

reaction: reaction enthalpy (eV) | ΔG (eV)
CC(CO)(CCl)C(N)=O + hydrogen chloride, Cl ⇌ CC(C)(CO)C(N)=O + chlorine, ClCl: 1.239 | 1.185
CC(C)(C(N)=O)C(O)Cl + hydrogen chloride, Cl ⇌ CC(C)(CO)C(N)=O + chlorine, ClCl: 1.524 | 1.460